Distorted molecules, calculated positions (pm), displacements from the relaxed shape (pm), forces (nN, ±0.014) and work on the way back, half of force times distance (zJ). Atoms in the order of the SMILES, hydrogens last

C=C[C@H](O/C=C\c1ccc(Cl)cc1)[S@@](C)=O

atom  x (pm)  y (pm)  z (pm)  dx (pm)  dy (pm)  dz (pm)  Fx (nN)  Fy (nN)  Fz (nN)  work (zJ)
C1    329.0   -61.9   -49.3   0.0      0.0      0.0      0.048    -0.001   -0.029   0
C2    311.8   44.0    -128.1  0.0      0.0      0.0      -0.018   0.025    -0.011   0
C3    192.6   133.2   -124.5  0.0      0.0      0.0      -0.026   -0.045   -0.011   0
O4    102.3   91.9    -26.2   0.0      0.0      0.0      0.020    -0.021   -0.008   0
C5    7.0     183.2   10.2    0.0      0.0      0.0      0.056    0.012    -0.042   0
C6    -99.1   151.0   84.8    0.0      0.0      0.0      0.001    0.027    -0.006   0
C7    -140.9  21.1    137.0   0.0      0.0      0.0      -0.103   0.425    -0.030   0
C8    -260.3  15.1    209.9   0.0      0.0      0.0      -3.149   4.933    0.901    0
C9    -308.1  -104.1  262.0   0.0      0.0      0.0      -0.311   0.318    0.125    0
C10   -235.6  -220.6  241.1   0.0      0.0      0.0      0.068    -0.059   -0.030   0
Cl11  -293.9  -370.4  305.5   0.0      0.0      0.0      -0.003   0.038    -0.006   0
C12   -116.9  -218.5  169.3   0.0      0.0      0.0      0.061    0.037    -0.032   0
C13   -69.9   -98.3   117.7   0.0      0.0      0.0      -0.127   -0.092   0.097    0
S14   115.3   139.9   -293.6  0.0      0.0      0.0      0.012    -0.008   0.018    0
C15   30.2    -17.5   -282.4  0.0      0.0      0.0      -0.010   -0.006   -0.032   0
O16   11.7    245.7   -287.1  0.0      0.0      0.0      -0.006   0.012    -0.010   0
H17   256.0   -88.7   25.5    0.0      0.0      0.0      -0.024   -0.007   0.032    0
H18   418.1   -122.3  -57.6   0.0      0.0      0.0      -0.018   -0.002   0.007    0
H19   386.4   70.5    -202.0  0.0      0.0      0.0      0.004    -0.005   -0.002   0
H20   221.5   237.8   -109.6  0.0      0.0      0.0      0.008    0.035    0.012    0
H21   22.8    283.8   -26.1   0.0      0.0      0.0      -0.007   -0.015   0.018    0
H22   -164.2  234.3   107.7   0.0      0.0      0.0      -0.009   -0.026   0.016    0
H23   -328.1  124.2   229.0   -11.3    18.2     3.2      3.474    -5.592   -0.970   72
H24   -400.4  -107.3  318.0   0.0      0.0      0.0      0.044    -0.015   -0.020   0
H25   -61.7   -310.1  154.3   0.0      0.0      0.0      -0.010   0.002    -0.004   0
H26   22.4    -97.4   62.1    0.0      0.0      0.0      0.003    0.029    -0.009   0
H27   -21.6   -30.5   -377.1  0.0      0.0      0.0      0.012    -0.003   0.028    0
H28   -40.9   -13.0   -200.2  0.0      0.0      0.0      0.010    -0.002   -0.010   0
H29   103.1   -97.1   -267.6  0.0      0.0      0.0      -0.006   0.009    0.008    0

Sum of the work: 72 zJ. Energy above the relaxed shape: 88 zJ

CC(=O)[C@H](CO)Cc1ccc(Cl)cc1

atom  x (pm)  y (pm)  z (pm)  dx (pm)  dy (pm)  dz (pm)  Fx (nN)  Fy (nN)  Fz (nN)  work (zJ)
C1    -7.7    166.6   -322.6  0.0      0.0      0.0      0.034    0.011    0.016    0
C2    82.8    69.7    -251.5  0.0      0.0      0.0      -0.301   -0.243   -0.109   0
O3    165.0   3.6     -312.1  0.0      0.0      0.0      -0.031   0.136    0.161    0
C4    66.9    56.9    -101.2  0.0      0.0      0.0      0.280    2.517    0.559    0
C5    198.3   14.9    -35.9   0.0      0.0      0.0      -0.182   -0.322   0.076    0
O6    235.6   -117.5  -68.6   0.0      0.0      0.0      0.026    0.053    -0.005   0
C7    -52.9   -24.1   -64.8   -5.9     19.4     7.8      4.757    -10.928  -4.602   138
C8    -77.3   -54.8   74.1    0.0      0.0      0.0      -1.342   2.061    2.544    0
C9    -167.9  32.1    134.8   0.0      0.0      0.0      -0.325   -0.173   1.198    0
C10   -194.7  24.6    271.0   0.0      0.0      0.0      -0.215   0.065    0.008    0
C11   -129.5  -71.3   347.1   0.0      0.0      0.0      -0.032   0.033    0.024    0
Cl12  -162.3  -81.9   516.8   0.0      0.0      0.0      0.015    -0.002   0.007    0
C13   -38.7   -159.1  289.4   0.0      0.0      0.0      -0.083   0.047    -0.174   0
C14   -13.1   -150.2  153.0   0.0      0.0      0.0      0.231    -0.120   -0.406   0
H15   -110.8  155.0   -289.4  0.0      0.0      0.0      0.007    0.009    0.004    0
H16   -0.7    152.5   -430.0  0.0      0.0      0.0      0.005    0.000    -0.001   0
H17   23.2    268.1   -297.0  0.0      0.0      0.0      -0.016   -0.004   -0.011   0
H18   37.4    154.3   -61.1   0.0      0.0      0.0      0.954    0.907    -0.214   0
H19   276.8   85.6    -64.6   0.0      0.0      0.0      -0.109   -0.004   -0.036   0
H20   188.0   18.5    72.4    0.0      0.0      0.0      0.010    0.008    0.014    0
H21   245.4   -118.7  -164.5  0.0      0.0      0.0      -0.030   -0.021   0.042    0
H22   -136.9  -12.2   -126.0  0.0      0.0      0.0      -2.267   1.524    -0.777   0
H23   -17.2   -140.7  -111.8  0.0      0.0      0.0      -1.513   4.463    1.667    0
H24   -219.3  106.4   74.9    0.0      0.0      0.0      0.086    -0.014   0.041    0
H25   -265.5  91.5    317.7   0.0      0.0      0.0      0.008    -0.015   0.034    0
H26   11.0    -233.0  350.4   0.0      0.0      0.0      -0.001   -0.009   -0.027   0
H27   58.4    -217.3  107.2   0.0      0.0      0.0      0.032    0.020    -0.032   0

Sum of the work: 138 zJ. Energy above the relaxed shape: 161 zJ